Calculated conformers (gas phase, atoms numbered as in the SMILES, hydrogens last, ±0.4 kJ/mol)

CC[C@@H](C=O)[S@](C)=O:

conformer: shape | ΔE (kJ/mol)
1: C1-C2-C3-C4 77°; C2-C3-C4-O5 12°; C2-C3-S6-C7 -67° | 0.00
2: C1-C2-C3-C4 69°; C2-C3-C4-O5 -149°; C2-C3-S6-C7 161° | 0.87
3: C1-C2-C3-C4 -60°; C2-C3-C4-O5 137°; C2-C3-S6-C7 162° | 3.62
4: C1-C2-C3-C4 174°; C2-C3-C4-O5 5°; C2-C3-S6-C7 -71° | 4.20
5: C1-C2-C3-C4 -65°; C2-C3-C4-O5 -165°; C2-C3-S6-C7 157° | 5.64

Cc1nnccc1[C@@H](C)[C@@H]1CC[C@@H]2CCCCS[C@@H]21:

1: C6-C7-C8-C9 -78°; C7-C8-C10-C11 172° | 0.00
2: C6-C7-C8-C9 -80°; C7-C8-C10-C11 174° | 7.62
3: C6-C7-C8-C9 127°; C7-C8-C10-C11 177° | 9.58
4: C6-C7-C8-C9 106°; C7-C8-C10-C11 170° | 16.82
5: C6-C7-C8-C9 125°; C7-C8-C10-C11 178° | 17.67

Cc1nnccc1[C@@H](C)[C@@H]1CC[C@@H]2CCCCS[C@H]21:

1: C6-C7-C8-C9 -34°; C7-C8-C10-C11 -65° | 0.00
2: C6-C7-C8-C9 -61°; C7-C8-C10-C11 162° | 0.85
3: C6-C7-C8-C9 -34°; C7-C8-C10-C11 -60° | 2.88
4: C6-C7-C8-C9 -32°; C7-C8-C10-C11 -61° | 5.51
5: C6-C7-C8-C9 -52°; C7-C8-C10-C11 73° | 7.30

Cc1nnccc1[C@@H](C)[C@@H]1CC[C@H]2CCCCS[C@@H]21:

1: C6-C7-C8-C9 -84°; C7-C8-C10-C11 -179° | 0.00
2: C6-C7-C8-C9 -32°; C7-C8-C10-C11 -68° | 9.92
3: C6-C7-C8-C9 -32°; C7-C8-C10-C11 -75° | 10.10
4: C6-C7-C8-C9 -31°; C7-C8-C10-C11 -68° | 11.05
5: C6-C7-C8-C9 102°; C7-C8-C10-C11 178° | 13.36

COC/N=C/CC(=O)O:

1: C1-O2-C3-N4 178°; O2-C3-N4-C5 0°; N4-C5-C6-C7 4°; C5-C6-C7-O8 175°; C6-C7-O9-H18 3°; hydrogen bond O9-H···N4 1.74 Å | 0.00
2: C1-O2-C3-N4 -84°; O2-C3-N4-C5 -9°; N4-C5-C6-C7 -8°; C5-C6-C7-O8 -172°; C6-C7-O9-H18 -4°; hydrogen bond O9-H···N4 1.74 Å | 0.17
3: C1-O2-C3-N4 -70°; O2-C3-N4-C5 -120°; N4-C5-C6-C7 -5°; C5-C6-C7-O8 -174°; C6-C7-O9-H18 -3°; hydrogen bond O9-H···N4 1.74 Å | 4.77
4: C1-O2-C3-N4 -70°; O2-C3-N4-C5 -128°; N4-C5-C6-C7 128°; C5-C6-C7-O8 1°; C6-C7-O9-H18 180° | 8.08
5: C1-O2-C3-N4 -69°; O2-C3-N4-C5 -127°; N4-C5-C6-C7 -124°; C5-C6-C7-O8 137°; C6-C7-O9-H18 -179° | 11.71

COC/N=C\CC(=O)O:

1: C1-O2-C3-N4 72°; O2-C3-N4-C5 70°; N4-C5-C6-C7 -104°; C5-C6-C7-O8 -105°; C6-C7-O9-H18 -2°; hydrogen bond O9-H···O2 1.76 Å | 0.00
2: C1-O2-C3-N4 65°; O2-C3-N4-C5 173°; N4-C5-C6-C7 177°; C5-C6-C7-O8 2°; C6-C7-O9-H18 -180° | 0.37
3: C1-O2-C3-N4 -172°; O2-C3-N4-C5 -62°; N4-C5-C6-C7 107°; C5-C6-C7-O8 112°; C6-C7-O9-H18 0°; hydrogen bond O9-H···O2 1.76 Å | 2.88
4: C1-O2-C3-N4 71°; O2-C3-N4-C5 51°; N4-C5-C6-C7 158°; C5-C6-C7-O8 5°; C6-C7-O9-H18 -180° | 3.05